## Computed reaction enthalpies from bond strengths (gas phase, 298.15 K, bond dissociation enthalpies in kcal/mol, from a machine-learned potential, ±0.5 kcal/mol)

ClCNCCc1ccccc1 + hydrogen ([H][H]) → CNCCl + toluene (Cc1ccccc1)
Broken: C-C in ClCNCCc1ccccc1 73.0, H-H in hydrogen ([H][H]) 104.1
Formed: C-H in CNCCl 94.8, C-H in toluene (Cc1ccccc1) 89.5
ΔH = 177.1 - 184.3 = -7.2 kcal/mol

C#CCOC(=O)NCC + water (O) → CCNC(=O)O + hydroxymethylacetylene (C#CCO)
Broken: C-O in C#CCOC(=O)NCC 99.4, O-H in water (O) 118.6
Formed: C-O in CCNC(=O)O 109.3, O-H in hydroxymethylacetylene (C#CCO) 106.3
ΔH = 218.0 - 215.6 = 2.4 kcal/mol